## Conformers of C[Si](C)(C)c1c(OC(F)(F)F)csc1/N=C\c1ncccc1NN, calculated (gas phase, atoms numbered as in the SMILES, hydrogens last, machine-learned potential, ±0.004 eV)

conformer	shape	ΔE (eV)
1	C1-Si2-C5-C6 -177°; C5-C6-O7-C8 -129°; C6-O7-C8-F9 172°; S13-C14-N15-C16 -50°; N15-C16-C17-N18 136°	0.000
2	C1-Si2-C5-C6 -65°; C5-C6-O7-C8 -129°; C6-O7-C8-F9 -71°; S13-C14-N15-C16 -51°; N15-C16-C17-N18 130°	0.060
3	C1-Si2-C5-C6 -162°; C5-C6-O7-C8 176°; C6-O7-C8-F9 -178°; S13-C14-N15-C16 -124°; N15-C16-C17-N18 -136°	0.102
4	C1-Si2-C5-C6 -53°; C5-C6-O7-C8 -122°; C6-O7-C8-F9 170°; S13-C14-N15-C16 -115°; N15-C16-C17-N18 32°	0.186
5	C1-Si2-C5-C6 -169°; C5-C6-O7-C8 -120°; C6-O7-C8-F9 51°; S13-C14-N15-C16 -115°; N15-C16-C17-N18 31°	0.190